**Computed electron affinities of radicals (isolated molecules, 298.15 K, from a machine-learned potential, ±0.6 kcal/mol)**

radical: anion | electron affinity (kcal/mol)
COC(=O)[CH]NC(=O)OCS(C)(=O)=O: COC(=O)[CH-]NC(=O)OCS(C)(=O)=O | 48.5
COC(=O)C[N]C(=O)OCS(C)(=O)=O: COC(=O)C[N-]C(=O)OCS(C)(=O)=O | 81.8
COC(=O)CNC(=O)O[CH]S(C)(=O)=O: COC(=O)CNC(=O)O[CH-]S(C)(=O)=O | 51.3
[CH2]S(=O)(=O)COC(=O)NCC(=O)OC: [CH2-]S(=O)(=O)COC(=O)NCC(=O)OC | 57.2